Relaxed molecules, calculated positions (Å). Atoms in the order of the SMILES, hydrogens last

22
C10H10O2
O 1.57 2.73 0.08
C 2.32 1.83 0.36
O 3.39 2.00 1.15
C 2.17 0.40 -0.09
C 1.67 -0.46 1.04
C 0.43 -0.95 1.17
C -0.72 -0.76 0.28
C -1.58 -1.84 0.05
C -2.68 -1.71 -0.79
C -2.95 -0.50 -1.40
C -2.12 0.59 -1.17
C -1.01 0.47 -0.33
H 3.39 2.93 1.43
H 1.50 0.38 -0.94
H 3.16 0.04 -0.40
H 2.40 -0.70 1.80
H 0.26 -1.61 2.01
H -1.37 -2.78 0.53
H -3.32 -2.56 -0.96
H -3.80 -0.39 -2.05
H -2.33 1.55 -1.62
H -0.39 1.34 -0.13

SMILES: O=C(O)C/C=C\c1ccccc1

---

19
C8H8BrClO
Cl 3.99 0.45 -0.33
C 3.09 -1.07 -0.28
Br 3.82 -2.35 -1.53
C 1.64 -0.86 -0.61
O 1.09 -0.08 0.44
C -0.23 0.25 0.34
C -1.05 -0.11 -0.72
C -2.39 0.28 -0.71
C -2.90 1.01 0.35
C -2.07 1.36 1.41
C -0.74 0.98 1.41
H 3.23 -1.49 0.71
H 1.55 -0.35 -1.57
H 1.14 -1.83 -0.66
H -0.67 -0.68 -1.56
H -3.02 0.01 -1.54
H -3.94 1.31 0.35
H -2.46 1.93 2.25
H -0.08 1.24 2.23

SMILES: Cl[C@H](Br)COc1ccccc1